## Tautomeric equilibria (computed, gas phase, 298.15 K, ±1.5 kJ/mol)

| tautomer A | tautomer B | ΔH (A to B) (kJ/mol) | ΔG (A to B) (kJ/mol) |
| --- | --- | --- | --- |
| NCCC#CO | NCCC=C=O | -125 | -119 |
| O=C=C(C=C(O)O)CS | O=C=C(CS)CC(=O)O | -86 | -88 |
| O=C=C(Cl)C=C(O)O | O=C=C(Cl)CC(=O)O | -92 | -92 |
| O=CC(=O)CC1CCC1 | O=C=C(O)CC1CCC1 | 85 | 84 |
| O=CC(O)=CC1CCC1 | O=C=C(O)CC1CCC1 | 87 | 84 |
| O=CC(=S)C=[N+]([O-])O | O=C=C(S)C[N+](=O)[O-] | -47 | -48 |
| O=CC(=S)C[N+](=O)[O-] | O=C=C(S)C[N+](=O)[O-] | -11 | -12 |
| O=C=C(S)C=[N+]([O-])O | O=C=C(S)C[N+](=O)[O-] | -26 | -27 |
| O=CC(S)=C[N+](=O)[O-] | O=C=C(S)C[N+](=O)[O-] | 0 | -3 |
| OC#CCC(F)F | O=C=CCC(F)F | -127 | -124 |
| OC#CCC1CC1 | O=C=CCC1CC1 | -126 | -123 |